Conformers of CN(C)[C@@H](C(=O)c1ccccn1)[C@@H]1NC[C@H]2C[C@@H](Cl)CS[C@H]21 (computed, isolated molecules, atoms numbered as in the SMILES, hydrogens last, from a machine-learned potential, ±0.4 kJ/mol)

conformer,shape,relative energy (kJ/mol)
1,C1-N2-C4-C5 65°; N2-C4-C5-O6 24°; C4-C5-C7-C8 -173°; N2-C4-C13-N14 44°; hydrogen bond N14-H···N2 2.30 Å,0.00
2,C1-N2-C4-C5 -62°; N2-C4-C5-O6 76°; C4-C5-C7-C8 167°; N2-C4-C13-N14 171°,0.10
3,C1-N2-C4-C5 -75°; N2-C4-C5-O6 106°; C4-C5-C7-C8 159°; N2-C4-C13-N14 -67°; hydrogen bond N14-H···O6 2.13 Å,1.29
4,C1-N2-C4-C5 156°; N2-C4-C5-O6 100°; C4-C5-C7-C8 160°; N2-C4-C13-N14 -64°; C15 on C16 axial; Cl19 on C18 axial; C13 on C22 equatorial; hydrogen bond N14-H···O6 2.20 Å,6.38
5,C1-N2-C4-C5 152°; N2-C4-C5-O6 52°; C4-C5-C7-C8 168°; N2-C4-C13-N14 -171°,7.33